Conformers (computed, isolated molecules, atoms numbered as in the SMILES, hydrogens last, from a machine-learned potential, ±0.1 kcal/mol)

**CS[C@@H](C=O)/C=C/[C@H]1CO1**

{"conformer": "1", "shape": "C1-S2-C3-C4 -70°; S2-C3-C4-O5 102°; S2-C3-C6-C7 104°; C6-C7-C8-C9 152°", "delta_e_kcal_per_mol": 0.00}
{"conformer": "2", "shape": "C1-S2-C3-C4 66°; S2-C3-C4-O5 -103°; S2-C3-C6-C7 119°; C6-C7-C8-C9 -70°", "delta_e_kcal_per_mol": 0.37}
{"conformer": "3", "shape": "C1-S2-C3-C4 -69°; S2-C3-C4-O5 99°; S2-C3-C6-C7 -107°; C6-C7-C8-C9 -69°", "delta_e_kcal_per_mol": 0.52}
{"conformer": "4", "shape": "C1-S2-C3-C4 70°; S2-C3-C4-O5 -104°; S2-C3-C6-C7 -10°; C6-C7-C8-C9 -70°", "delta_e_kcal_per_mol": 0.66}
{"conformer": "5", "shape": "C1-S2-C3-C4 164°; S2-C3-C4-O5 123°; S2-C3-C6-C7 113°; C6-C7-C8-C9 -63°", "delta_e_kcal_per_mol": 1.89}

**CO[C@@H]1CCN(C(=O)C[Si](C)(C)C)[C@@H]1C(=O)Nc1nc[nH]c1Cl**

{"conformer": "1", "shape": "C1-O2-C3-C4 -164°; C5-N6-C7-O8 -5°; N6-C7-C9-Si10 122°; C7-C9-Si10-C11 81°; N6-C14-C15-O16 157°", "delta_e_kcal_per_mol": 0.00}
{"conformer": "2", "shape": "C1-O2-C3-C4 -69°; C5-N6-C7-O8 -173°; N6-C7-C9-Si10 -101°; C7-C9-Si10-C11 -171°; N6-C14-C15-O16 -23°", "delta_e_kcal_per_mol": 0.38}
{"conformer": "3", "shape": "C1-O2-C3-C4 -166°; C5-N6-C7-O8 168°; N6-C7-C9-Si10 -91°; C7-C9-Si10-C11 -44°; N6-C14-C15-O16 164°", "delta_e_kcal_per_mol": 1.85}
{"conformer": "4", "shape": "C1-O2-C3-C4 -68°; C5-N6-C7-O8 -168°; N6-C7-C9-Si10 170°; C7-C9-Si10-C11 -58°; N6-C14-C15-O16 -19°", "delta_e_kcal_per_mol": 3.25}
{"conformer": "5", "shape": "C1-O2-C3-C4 -166°; C5-N6-C7-O8 169°; N6-C7-C9-Si10 -169°; C7-C9-Si10-C11 58°; N6-C14-C15-O16 163°", "delta_e_kcal_per_mol": 3.92}

**CC(=O)N[C@@H](CC(C)(C)C)C(=O)O**

{"conformer": "1", "shape": "C1-C2-N4-C5 171°; C2-N4-C5-C6 115°; N4-C5-C6-C7 -75°; C5-C6-C7-C8 -55°; N4-C5-C11-O12 -19°", "delta_e_kcal_per_mol": 0.00}
{"conformer": "2", "shape": "C1-C2-N4-C5 -173°; C2-N4-C5-C6 157°; N4-C5-C6-C7 -81°; C5-C6-C7-C8 59°; N4-C5-C11-O12 -120°; hydrogen bond O13-H···O3 1.74 Å", "delta_e_kcal_per_mol": 0.17}
{"conformer": "3", "shape": "C1-C2-N4-C5 174°; C2-N4-C5-C6 75°; N4-C5-C6-C7 56°; C5-C6-C7-C8 -72°; N4-C5-C11-O12 -1°", "delta_e_kcal_per_mol": 1.30}
{"conformer": "4", "shape": "C1-C2-N4-C5 178°; C2-N4-C5-C6 75°; N4-C5-C6-C7 54°; C5-C6-C7-C8 166°; N4-C5-C11-O12 -177°", "delta_e_kcal_per_mol": 3.29}